Enthalpies of isomers (calculated, gas phase, 298.15 K)

C9H10N2O (±2 kJ/mol):

isomer: ΔH relative to the lowest isomer listed (kJ/mol)
- C=Cc1ccnc(NC(C)=O)c1: 0
- Nc1ccc([C@@H]2CC(=O)N2)cc1: 22
- COc1cccc2cc(N)[nH]c12: 35
- C=NC(=O)Cc1ccc(N)cc1: 55
- COc1cccc(NCC#N)c1: 105
- CC(=O)[C@@H]1CN1c1ccncc1: 145
- C=Cc1ccccc1/C(N)=N/O: 176
- c1cc([C@@H]2CO2)nc(C2CC2)n1: 208

C7H11Cl (±0.8 kJ/mol):

- C=C(C)[C@@H]1C[C@H]1CCl: 0
- C=C(C)[C@@H]1C[C@@H]1CCl: 1

C13H24FN3O2SSi (±1.3 kJ/mol):

- CC(=O)N[C@@H]1CN[C@@H]2[C@@H](F)[C@H](/C=N\O)CS[C@@]21[Si](C)(C)C: 0
- CC(=O)N[C@@H]1CN[C@@H]2[C@H](F)[C@H](/C=N\O)CS[C@@]21[Si](C)(C)C: 6
- CC(=O)N[C@@H]1CN[C@@H]2[C@@H](F)[C@@H](/C=N\O)CS[C@]21[Si](C)(C)C: 35
- CC(=O)N[C@@H]1CN[C@@H]2[C@H](F)[C@H](/C=N\O)CS[C@]21[Si](C)(C)C: 36

C13H25NO3S (±1.2 kJ/mol):

- CCO[C@@H]1C[C@@H]2C[C@H](S(N)(=O)=O)CC[C@@]21C(C)C: 0
- CCO[C@@H]1C[C@H]2C[C@@H](S(N)(=O)=O)CC[C@]21C(C)C: 5
- CCO[C@@H]1C[C@H]2C[C@@H](S(N)(=O)=O)CC[C@@]21C(C)C: 52
- CCO[C@@H]1C[C@@H]2C[C@@H](S(N)(=O)=O)CC[C@]21C(C)C: 59